**Computed conformers (isolated molecules, atoms numbered as in the SMILES, hydrogens last, ±0.4 kJ/mol)**

C=Cc1ccc2cc(C(C)C)oc2c1

conformer: shape | ΔE (kJ/mol)
- 1: C1-C2-C3-C4 10°; C7-C8-C9-C10 7° | 0.0
- 2: C1-C2-C3-C4 176°; C7-C8-C9-C10 6° | 0.2
- 3: C1-C2-C3-C4 0°; C7-C8-C9-C10 -116° | 1.1
- 4: C1-C2-C3-C4 -172°; C7-C8-C9-C10 -115° | 1.4

O[C@H](c1scc2c1CCC2)c1cccc2nncnc12

- 1: H21-O1-C2-C3 61°; O1-C2-C3-S4 34°; O1-C2-C11-C12 -125°; hydrogen bond O1-H···N19 2.16 Å | 0.0
- 2: H21-O1-C2-C3 -41°; O1-C2-C3-S4 -58°; O1-C2-C11-C12 18° | 1.3
- 3: H21-O1-C2-C3 -41°; O1-C2-C3-S4 -55°; O1-C2-C11-C12 19° | 1.5